Computed enthalpies of isomers (gas phase, 298.15 K)

C10H16O3 (±0.6 kcal/mol):

{"isomer": "CC(C)[C@H]1C[C@H](C(=O)O)CCC1=O", "enthalpy_above_the_lowest_of_these_kcal_per_mol": 0.0}
{"isomer": "CC(=O)O[C@H]1CCC[C@H](C(C)=O)C1", "enthalpy_above_the_lowest_of_these_kcal_per_mol": 3.4}
{"isomer": "CC(C)(C)C/C=C/C(=O)CC(=O)O", "enthalpy_above_the_lowest_of_these_kcal_per_mol": 15.2}
{"isomer": "C=C(C)[C@H](CCC(C)=O)OC(C)=O", "enthalpy_above_the_lowest_of_these_kcal_per_mol": 20.7}
{"isomer": "CC(=O)CC[C@H](C(=O)O)C1CCC1", "enthalpy_above_the_lowest_of_these_kcal_per_mol": 22.5}
{"isomer": "CO[C@]12COC[C@H]1C[C@H](C(C)=O)C2", "enthalpy_above_the_lowest_of_these_kcal_per_mol": 39.1}
{"isomer": "C[C@H]1CO[C@H](C(=O)OC2CCC2)C1", "enthalpy_above_the_lowest_of_these_kcal_per_mol": 40.5}
{"isomer": "C=CCCOC(=O)OCC1CCC1", "enthalpy_above_the_lowest_of_these_kcal_per_mol": 47.7}

C11H15N (±0.2 kcal/mol):

{"isomer": "CN(C)[C@H]1C[C@@H]1c1ccccc1", "enthalpy_above_the_lowest_of_these_kcal_per_mol": 0.0}
{"isomer": "CN(C)[C@H]1C[C@H]1c1ccccc1", "enthalpy_above_the_lowest_of_these_kcal_per_mol": 0.0}